## Computed reaction energies (gas phase, 298.15 K, machine-learned potential, ±0.7 kcal/mol)

reaction	type	reaction enthalpy (kcal/mol)	ΔG (kcal/mol)
C=COC(C=CC1CO1)CN + hydrogen bromide, Br = CC(Br)OC(C=CC1CO1)CN	addition of hydrogen bromide to the C=C bond	-17.5	-6.3
C=COC(C=CC1CO1)CN + methane, C = C=COC(C=C)CN + methyloxirane, CC1CO1	exchange of groups with methane	5.1	3.3
C=COC(C=CC=O)c1ccccc1 + hydrogen, [H][H] = C=COC(CCC=O)c1ccccc1	hydrogenation of the C=C bond	-28.2	-19.8
C=COC(C=CC=O)c1ccccc1 + bromine, BrBr = O=CC=CC(OC(Br)CBr)c1ccccc1	addition of bromine to the C=C bond	-29.9	-18.1
C=COC(C=CCC#N)CO + 1,3-butadiene, C=CC=C = C=COC(CO)C1CC=CCC1CC#N	Diels-Alder reaction with 1,3-butadiene	-38.4	-23.6
C=COC(C=CCC#N)CO + water, O = C=COC(CO)CC(O)CC#N	addition of water to the C=C bond	-12.9	-0.4